Geometry (calculated, gas phase, Å, at the energy minimum):

20
C7H7F3O3
H -1.6862 -1.8288 -0.8335
H 0.8260 -2.2727 -4.5945
C 0.4163 1.3828 1.6977
H 1.0520 0.7062 -0.1399
O 0.0465 -1.0330 -1.6677
C 0.9680 -1.6151 -3.7451
C -0.8944 -1.1175 -0.6650
H 1.9274 -1.8109 -3.2711
F 0.8467 1.9046 4.3611
O -0.5239 1.3049 2.7147
H 1.2154 2.0914 1.8465
C -0.1350 -1.8346 -2.7588
H -1.5380 -0.4453 1.1798
F -0.3300 3.4135 3.3960
H 0.9646 -0.5763 -4.0687
C -0.3224 2.1299 3.7590
F -1.2912 1.9304 4.6283
C 0.2936 0.6064 0.6215
O -1.0562 -2.5912 -2.8788
C -0.7793 -0.3448 0.4186
SMILES: CC(=O)O/C=C\C=C/OC(F)(F)F

20
C7H7F3O3
H 0.4715 -0.7581 -0.1151
C 3.0568 -0.7453 -3.0171
H -3.0471 -1.0219 3.9621
C -1.1931 1.2711 0.6429
F 3.9246 0.2485 -2.8173
H -1.3265 -1.2993 3.5906
F 2.4240 -0.4814 -4.1619
O 2.2033 -0.8904 -1.9860
H -1.8303 2.1005 0.9013
O -1.3434 0.1445 1.4229
H -2.5579 -1.8958 2.4883
C -2.3082 -1.0876 3.1723
O -2.9342 1.1782 2.6510
H -0.2241 2.1820 -0.9329
F 3.7258 -1.8707 -3.1531
C 1.4169 0.2134 -1.6995
C -2.2676 0.2081 2.4261
H 1.5636 1.0775 -2.3310
C -0.3017 1.2741 -0.3512
C 0.5478 0.1525 -0.6924
SMILES: CC(=O)O/C=C\C=C\OC(F)(F)F

31
C11H16O4
H 0.6865 1.4857 -2.4337
O 0.5442 2.8183 1.8619
H -1.3384 -1.6363 -3.4094
H 0.4877 -0.0012 1.8804
O -1.6325 2.6464 1.3384
C -0.3770 1.3795 -2.2622
C -0.0250 1.2440 0.2011
C 0.7281 -2.4533 1.0494
C -0.4379 -1.6992 -0.9481
H -1.0223 1.3749 -3.1289
O 0.2186 -1.9694 -2.0831
H 2.0236 -3.8752 1.9019
C 0.5066 -1.2638 0.1546
H -0.3102 4.6412 2.3687
H 2.8003 -2.6665 0.7383
H -0.1541 -2.8327 1.5536
C 1.9130 -3.0287 1.2403
C -0.8737 1.2560 -1.0334
H 1.1006 4.0946 3.3184
H -1.1145 -0.3300 1.2152
C 0.1739 3.7927 2.8447
C -0.0804 -0.0990 0.9541
H 1.0136 1.4530 -0.0601
H -0.5071 3.3568 3.5708
C -0.6197 -2.4118 -3.1559
H 1.4566 -0.9763 -0.2972
C -0.4887 2.3123 1.1676
H -1.1535 -3.3146 -2.8716
H -1.9397 1.1462 -0.8786
H 0.0482 -2.6042 -3.9873
O -1.6268 -1.8394 -0.8102
SMILES: C=C[C@H](C[C@@H](C=C)C(=O)OC)C(=O)OC

30
C12H17P
H -0.8938 2.2724 2.0657
C 2.2419 -2.7350 -0.4477
H 2.6227 1.1456 -2.1398
C -0.7568 1.3729 -2.0055
P 2.7975 -0.9951 -0.2351
H -3.8903 0.8569 0.7600
C -2.0795 0.5490 1.8271
H 2.2130 -2.9772 -1.5088
H -0.6513 0.9431 3.3273
C 0.5477 1.6566 -2.3857
C 2.4590 -0.8079 1.5632
H 0.7433 2.4426 -3.1020
H -2.3132 -0.4345 2.2242
H -3.1280 0.3196 -1.4457
C -1.1606 1.2928 2.4406
H 1.4427 -1.1022 1.8282
H 3.1642 -1.4253 2.1199
H 1.2584 -2.9184 -0.0144
H -2.5597 -0.9577 -0.3825
H -2.6130 2.0042 0.3688
H 2.6114 0.2304 1.8536
C -2.4362 0.0982 -0.6319
C -2.8155 0.9546 0.5899
C 1.6041 0.9271 -1.8472
H -1.5775 1.9407 -2.4264
C -1.0273 0.3555 -1.0876
C 1.3614 -0.0935 -0.9280
H 2.9653 -3.3941 0.0322
H -0.1703 -1.1541 0.1511
C 0.0403 -0.3671 -0.5634
SMILES: C=CCCc1cccc(P(C)C)c1

23
C11H10O2
H 2.1443 -0.2271 -3.2909
C -0.5646 -0.7909 -1.2481
C 0.1540 -1.1434 0.0557
H -1.2861 0.5275 -3.5623
C 0.6287 -0.5947 2.4170
C 0.5156 0.2233 3.5298
H 1.2208 -1.4982 2.4410
C -0.2531 1.3841 3.4643
C -0.5648 -0.2738 -3.7156
C 1.5631 -0.4620 -2.4100
C 0.2266 -0.5176 -2.4690
H -1.5075 2.6215 2.2394
C -0.7981 0.9059 1.1677
H 2.1027 -0.6606 -1.4959
O 0.8168 -2.1608 0.0919
H 0.0936 -0.0115 -4.5399
H -0.3403 2.0224 4.3323
O -1.7807 -0.7745 -1.2469
C -0.0283 -0.2565 1.2309
C -0.9085 1.7236 2.2866
H -1.3222 1.1630 0.2590
H -1.1357 -1.1618 -3.9839
H 1.0238 -0.0381 4.4469
SMILES: C=C(C)C(=O)C(=O)c1ccccc1

41
C10H17BBrCl2FN4O4Si
H -2.1747 -2.7052 -0.9578
C -0.0269 -2.4163 -3.6332
C -1.1863 -3.1528 -0.9203
C -0.0872 -0.2261 -1.7118
H -0.9009 2.3474 -0.9483
O -0.1158 2.5106 4.8522
H 0.3067 0.1340 -2.6634
O -2.3265 2.6829 1.1554
H 0.8121 2.5625 4.6176
B -0.9412 2.3983 3.7979
H 2.3009 -0.4551 -0.2806
Br -2.0294 0.0552 -1.8981
H 2.4535 1.2723 0.0660
Cl -1.2916 -4.7426 -1.7615
H 2.6188 -2.2896 -1.8478
O -0.9263 4.3403 1.1196
H 0.5283 2.3607 -1.9707
C 1.8206 -2.7637 -1.2771
H -0.7212 -2.1016 2.5897
H 2.0190 -2.6415 -0.2139
H 0.2554 -3.4269 -3.9243
Cl 1.3137 3.0142 2.2258
N -1.2525 3.2148 1.4126
N -0.0287 0.2972 0.6826
H -2.7902 2.2930 3.1990
O -2.2689 2.4271 3.9949
C 2.0203 0.5392 -0.6127
H -1.0298 -2.2198 -4.0139
H -0.9335 -3.3678 0.1125
N -0.6804 0.0325 2.7670
Si 0.1443 -2.1231 -1.7672
C 0.1680 2.1573 -0.9632
C -0.3560 0.9224 1.8393
H 2.4275 0.7073 -1.6092
C -0.5328 -1.1465 2.1318
H 0.6841 2.8405 -0.2947
C 0.4991 0.7074 -0.6429
H 1.8390 -3.8319 -1.5043
F 0.8560 -1.5278 -4.2877
N -0.1363 -1.0344 0.8792
C -0.3300 2.3553 2.2617
SMILES: CC(C)([C@H](Br)[Si@](C)(CF)CCl)n1ncnc1[C@](Cl)(B(O)O)[N+](=O)[O-]